# Bond strengths of CCOC(=O)C(O)C=O, computed (isolated molecules, 298.15 K, machine-learned potential, ±2 kJ/mol)

| bond | radicals formed | bond dissociation enthalpy (kJ/mol) |
| --- | --- | --- |
| C-C | CCOC(=O)[CH]O + formyl radical ([CH]=O) | 276.2 |
| C-C | CCO[C]=O + O=C[CH]O | 292.3 |
| C-H | CCOC(=O)[C](O)C=O + hydrogen atom ([H]) | 317.7 |
| C-O | CCOC(=O)[CH]C=O + hydroxyl radical ([OH]) | 355.8 |
| C-H | CCOC(=O)C(O)[C]=O + hydrogen atom ([H]) | 378.0 |
| C-C | methyl radical ([CH3]) + [CH2]OC(=O)C(O)C=O | 381.9 |
| C-O | ethyl radical ([CH2]C) + [O]C(=O)C(O)C=O | 383.8 |
| C-H | C[CH]OC(=O)C(O)C=O + hydrogen atom ([H]) | 412.4 |
| C-O | CC[O] + O=[C]C(O)C=O | 418.3 |
| C-H | [CH2]COC(=O)C(O)C=O + hydrogen atom ([H]) | 431.3 |
| O-H | CCOC(=O)C([O])C=O + hydrogen atom ([H]) | 459.2 |